Conformers (computed, isolated molecules, atoms numbered as in the SMILES, hydrogens last, machine-learned potential, ±0.1 kcal/mol)

O=C(CCO)/N=C/Oc1ccccc1

conformer: shape | ΔE (kcal/mol)
1: O1-C2-C3-C4 3°; C2-C3-C4-O5 -62°; C3-C4-O5-H19 66°; O1-C2-N6-C7 39°; N6-C7-O8-C9 4°; hydrogen bond O5-H···O1 2.16 Å | 0.00
2: O1-C2-C3-C4 1°; C2-C3-C4-O5 -61°; C3-C4-O5-H19 67°; O1-C2-N6-C7 40°; N6-C7-O8-C9 4°; hydrogen bond O5-H···O1 2.17 Å | 0.03
3: O1-C2-C3-C4 -9°; C2-C3-C4-O5 63°; C3-C4-O5-H19 -64°; O1-C2-N6-C7 37°; N6-C7-O8-C9 4°; hydrogen bond O5-H···O1 2.14 Å | 0.06
4: O1-C2-C3-C4 -11°; C2-C3-C4-O5 64°; C3-C4-O5-H19 -64°; O1-C2-N6-C7 39°; N6-C7-O8-C9 5°; hydrogen bond O5-H···O1 2.14 Å | 0.07
5: O1-C2-C3-C4 -2°; C2-C3-C4-O5 62°; C3-C4-O5-H19 -66°; O1-C2-N6-C7 -39°; N6-C7-O8-C9 -174°; hydrogen bond O5-H···O1 2.16 Å | 1.40

O=C(CCO)/N=C/[N+](=O)[O-]

1: O1-C2-C3-C4 -3°; C2-C3-C4-O5 -62°; C3-C4-O5-H15 74°; O1-C2-N6-C7 70°; N6-C7-N8-O9 0°; hydrogen bond O5-H···O1 2.28 Å | 0.00
2: O1-C2-C3-C4 68°; C2-C3-C4-O5 59°; C3-C4-O5-H15 -178°; O1-C2-N6-C7 -84°; N6-C7-N8-O9 1° | 0.39
3: O1-C2-C3-C4 143°; C2-C3-C4-O5 -55°; C3-C4-O5-H15 -176°; O1-C2-N6-C7 -72°; N6-C7-N8-O9 -175° | 0.48
4: O1-C2-C3-C4 123°; C2-C3-C4-O5 76°; C3-C4-O5-H15 -68°; O1-C2-N6-C7 61°; N6-C7-N8-O9 173°; hydrogen bond O5-H···N6 2.20 Å | 1.23
5: O1-C2-C3-C4 5°; C2-C3-C4-O5 179°; C3-C4-O5-H15 179°; O1-C2-N6-C7 -65°; N6-C7-N8-O9 -1° | 2.22